Geometry and vibrations (calculated, isolated molecules, Å, at the energy minimum)

**CS(=O)(=O)[C@H]1CC[C@H](Oc2ccccc2)CC1, C13H18O3S**

35
C13H18O3S
C -0.8259 1.7739 1.1817
H -2.5157 0.4369 1.4447
C 0.2846 0.7684 1.4744
H -4.0619 2.3178 2.4554
H -0.9697 -1.4705 0.5603
H -2.9370 3.6579 2.0344
C 2.2395 -1.3624 -1.6960
H -2.6544 -0.3129 -0.8935
S -3.3587 2.2138 0.2028
O -4.5064 1.4486 -0.1935
C -3.7730 3.0491 1.7052
H 2.9704 -1.8661 -3.6409
C 4.0866 -3.2184 -0.7510
C 3.2757 -2.5360 0.1399
C 2.3487 -1.6032 -0.3288
O -2.7980 3.1801 -0.6996
H 1.1859 1.2853 1.8020
H -0.4974 2.4892 0.4248
H 4.6176 -3.5179 -2.8155
H -0.4250 -1.4024 -1.1083
C -0.6479 -0.7920 -0.2340
H 1.5290 -0.6509 -2.0868
C 0.5983 -0.0658 0.2480
H -1.4392 0.8620 -1.3742
H 0.9760 0.5954 -0.5396
C 3.9861 -2.9839 -2.1211
C -2.0723 1.0623 0.6645
H 4.8013 -3.9366 -0.3747
C -1.7564 0.2040 -0.5609
H 3.3433 -2.7045 1.2050
H -1.0491 2.3392 2.0869
H -0.0156 0.0931 2.2794
H -4.6219 3.6804 1.4527
C 3.0633 -2.0575 -2.5812
O 1.6189 -0.9764 0.6373

Vibrational wavenumbers, cm⁻¹: 27, 40, 43, 84, 110, 145, 188, 199, 214, 228, 244, 285, 293, 333, 349, 380, 419, 446, 454, 473, 509, 514, 536, 590, 600, 627, 704, 764, 766, 779, 806, 833, 836, 843, 900, 909, 925, 965, 969, 978, 996, 1002, 1003, 1016, 1046, 1047, 1076, 1093, 1107, 1125, 1144, 1170, 1174, 1182, 1194, 1239, 1244, 1276, 1289, 1303, 1320, 1331, 1343, 1349, 1354, 1361, 1371, 1377, 1395, 1402, 1420, 1461, 1467, 1491, 1493, 1498, 1506, 1514, 1532, 1636, 1652, 3012, 3037, 3040, 3044, 3046, 3051, 3063, 3096, 3102, 3105, 3116, 3165, 3180, 3184, 3191, 3204, 3212, 3218
Zero-point energy: 8.020 eV
Entropy at 298.15 K (vibrations below 60 cm^-1 counted as 60): 527.1 J/(mol K)
Rotational constants (GHz): 1.406, 0.162, 0.154

**COc1nc(C)c(N(C#N)[P@@](C)CC(=O)O)c2nsnc12, C11H12N5O3PS**

33
C11H12N5O3PS
S -2.6591 1.2673 2.3294
N -1.8637 0.3000 3.3389
C 0.0460 -1.2696 3.0159
C 0.9651 -2.6275 4.6829
H 0.8158 -3.5408 4.1126
H -1.5011 1.1016 -3.1510
H 0.9658 0.6477 -3.6120
C -1.4920 3.2102 -2.9179
C -0.9195 -0.2917 2.6011
N -0.4370 -1.7764 -2.7816
H 2.2004 -1.4537 -0.8673
C 1.3366 1.3990 -2.9137
C -0.2231 -1.0041 -1.9382
O -2.7563 3.5234 -3.2514
H 0.7820 -2.7949 5.7377
C -0.9178 0.1019 1.2365
O 0.0104 -1.6361 4.2923
C 1.9803 -2.0266 0.0297
C 0.9295 -1.3672 0.8642
P 0.2342 1.6137 -1.4763
N 0.0448 -0.0690 -1.0210
H 1.6486 -3.0191 -0.2784
O -0.5704 3.9720 -3.0765
N -1.8747 0.9934 0.9433
H 1.4056 2.3621 -3.4167
N 0.9044 -1.7708 2.1837
H 1.9767 -2.2662 4.5167
H 2.8835 -2.1443 0.6229
H -2.7272 4.4152 -3.6215
H -2.1814 1.6639 -1.6256
C 0.0455 -0.4555 0.3494
C -1.3793 1.8300 -2.3441
H 2.3271 1.1121 -2.5639

Vibrational wavenumbers, cm⁻¹: 21, 23, 39, 49, 62, 78, 89, 110, 114, 121, 142, 166, 176, 189, 197, 216, 223, 237, 267, 268, 296, 340, 376, 396, 412, 460, 485, 514, 524, 532, 536, 551, 605, 628, 637, 662, 692, 707, 714, 755, 797, 812, 828, 854, 875, 897, 900, 910, 953, 972, 1011, 1046, 1058, 1122, 1150, 1173, 1178, 1184, 1220, 1264, 1265, 1302, 1325, 1359, 1384, 1398, 1418, 1448, 1458, 1470, 1475, 1476, 1482, 1493, 1494, 1507, 1535, 1596, 1640, 1796, 2264, 3033, 3040, 3048, 3062, 3116, 3121, 3126, 3143, 3144, 3153, 3181, 3764
Zero-point energy: 6.406 eV
Entropy at 298.15 K (vibrations below 60 cm^-1 counted as 60): 642.1 J/(mol K)
Rotational constants (GHz): 0.446, 0.174, 0.138

**OCCO/C=C/CCl, C5H9ClO2**

17
C5H9ClO2
H -2.1614 -1.7608 1.4203
H -0.6913 1.8856 0.7920
O -1.7857 -2.5891 1.1132
H 0.3633 2.6694 -2.4700
O -0.4783 -0.1079 0.8904
H -0.3060 -1.3762 -0.7280
H 0.0389 -3.3603 0.7331
C 0.6260 2.6167 -1.4181
C 0.0709 -1.2770 0.2926
Cl 2.3449 3.1586 -1.3372
C 0.4633 1.2521 -0.8622
H -0.0145 -2.3121 2.1575
C -0.3812 -2.4407 1.1356
H 1.1616 -1.2066 0.2731
H 0.9377 0.4377 -1.3887
C -0.2348 1.0610 0.2609
H 0.0465 3.3495 -0.8646

Vibrational wavenumbers, cm⁻¹: 48, 58, 104, 143, 171, 294, 307, 333, 384, 396, 516, 663, 723, 821, 854, 909, 925, 967, 1042, 1109, 1124, 1136, 1192, 1237, 1255, 1275, 1286, 1332, 1377, 1390, 1409, 1444, 1495, 1506, 1508, 1708, 3023, 3030, 3080, 3092, 3115, 3152, 3192, 3211, 3832
Zero-point energy: 3.792 eV
Entropy at 298.15 K (vibrations below 60 cm^-1 counted as 60): 403.5 J/(mol K)
Rotational constants (GHz): 6.600, 0.500, 0.485

**OCCO/C=C\CCl, C5H9ClO2**

17
C5H9ClO2
H 2.1537 0.3223 0.9693
C -0.2323 0.1136 -1.9439
H -1.2578 -1.6557 -1.3061
O -0.2011 1.5171 1.4158
H 1.7033 -1.2341 1.7057
H -0.5222 -0.3443 2.2715
C -1.4592 -0.7032 -1.7816
O 0.7333 -0.8103 -0.0205
H -1.9938 -0.8520 -2.7123
H -0.8712 1.2540 0.7769
C 0.7570 0.0706 -1.0494
C 1.3236 -0.3516 1.1930
C 0.2887 0.3514 2.0437
Cl -2.6379 0.1339 -0.6780
H 1.6263 0.7156 -1.1049
H 0.7505 0.6591 2.9824
H -0.1609 0.8137 -2.7615

Vibrational wavenumbers, cm⁻¹: 49, 71, 78, 139, 206, 273, 299, 380, 436, 496, 540, 643, 689, 776, 875, 906, 939, 956, 980, 1076, 1088, 1134, 1167, 1212, 1248, 1269, 1288, 1328, 1393, 1415, 1419, 1432, 1492, 1498, 1502, 1705, 3034, 3039, 3094, 3113, 3118, 3163, 3184, 3222, 3782
Zero-point energy: 3.791 eV
Entropy at 298.15 K (vibrations below 60 cm^-1 counted as 60): 399.4 J/(mol K)
Rotational constants (GHz): 2.350, 1.189, 0.917

**C#Cc1ccc2nc(S(C)(=O)=O)[nH]c2c1, C10H8N2O2S**

23
C10H8N2O2S
O 3.8151 0.3253 -0.8429
C -2.1018 0.6638 -0.0032
H 3.5534 1.9932 -3.2275
H 2.4234 0.6025 -3.2424
H 2.1015 -0.8022 0.5761
C -0.7101 0.5664 -0.0896
N 0.1865 1.3595 -0.7857
C 1.3459 0.8264 -0.5156
O 3.1629 2.7032 -0.5430
S 2.9101 1.4111 -1.0917
H -3.9900 -3.6795 3.5333
H -3.8388 -0.2203 0.8720
C -0.6858 -1.3943 1.3901
C -3.4380 -2.9935 2.9403
C -2.8094 -2.2137 2.2667
C -2.0700 -1.2841 1.4692
H 1.8022 2.2647 -2.9600
H -2.6321 1.4444 -0.5278
H -0.1631 -2.1742 1.9234
C 2.6338 1.5800 -2.8191
N 1.2984 -0.2630 0.3005
C -2.7640 -0.2619 0.7756
C -0.0303 -0.4537 0.6016

Vibrational wavenumbers, cm⁻¹: 31, 60, 95, 114, 148, 202, 215, 252, 260, 294, 322, 369, 423, 446, 458, 469, 510, 529, 546, 568, 622, 640, 644, 665, 698, 752, 774, 788, 835, 841, 878, 959, 971, 977, 982, 1001, 1137, 1145, 1174, 1203, 1247, 1302, 1319, 1351, 1355, 1386, 1433, 1454, 1462, 1468, 1521, 1537, 1612, 1671, 2166, 3063, 3171, 3183, 3204, 3211, 3220, 3461, 3647
Zero-point energy: 4.491 eV
Entropy at 298.15 K (vibrations below 60 cm^-1 counted as 60): 475.2 J/(mol K)
Rotational constants (GHz): 1.859, 0.257, 0.237

**N#CC1CN(C(=O)N[C@@H]2CCCCC[C@@H]2C#Cc2ccccn2)C1, C19H22N4O**

46
C19H22N4O
N -1.5977 -2.9127 -4.4658
H -1.8008 0.6258 2.9074
C 1.4675 1.9296 -3.0697
N -0.3863 0.4137 -2.8139
H -0.9367 1.9924 4.5618
O 0.1902 -2.9683 1.3641
C 1.3599 -0.0216 1.5745
C -0.1536 1.5505 3.9448
C 0.6719 1.0723 -2.3077
N -1.0311 -2.4992 -0.4883
H 0.0892 -0.9838 3.0038
C 1.2072 0.5062 0.2161
C -2.2821 -3.2843 -1.9726
H 3.2864 0.7806 1.9789
H 1.8158 -1.0099 1.4692
C 0.0865 1.4116 -4.9479
H -0.1799 1.5029 -5.9902
H -0.2642 -4.2047 -1.5489
C 1.1647 2.1016 -4.4120
H 2.7653 2.9277 2.6626
C 2.2970 0.8397 2.4337
H -3.0818 -1.8718 -0.4597
N -0.8985 -0.9501 1.1975
C -2.2320 -1.9738 -1.1377
C -0.0453 -0.2863 2.1767
C 0.9683 0.8210 -0.9275
H 0.4287 3.5701 3.4865
H -1.4905 0.0191 -4.4967
C 1.8776 2.3055 2.5433
H 0.2687 0.7373 4.5403
C -0.7820 0.9472 2.6878
H 2.3031 2.4339 -2.6080
H -1.1836 -0.3276 0.4538
H 2.3847 0.3858 3.4238
H 1.7642 2.7564 -5.0281
H -3.2217 -3.8259 -1.9286
C -1.1563 -3.8371 -1.0490
C -1.8959 -3.0931 -3.3629
H 1.4836 2.7530 4.6138
H -2.0641 -1.0587 -1.7038
C -0.5230 -2.1975 0.7429
H -0.8534 1.6962 1.8920
H -1.5135 -4.5760 -0.3309
H 1.4310 2.6043 1.5923
C 0.9149 2.6141 3.6919
C -0.6526 0.5843 -4.1094

Vibrational wavenumbers, cm⁻¹: 19, 25, 33, 44, 49, 66, 82, 94, 99, 112, 133, 146, 159, 187, 216, 233, 249, 256, 274, 288, 346, 375, 385, 393, 403, 409, 467, 513, 517, 539, 540, 547, 584, 617, 638, 643, 660, 725, 752, 760, 773, 787, 790, 795, 832, 856, 883, 884, 905, 914, 936, 961, 978, 985, 1007, 1013, 1022, 1028, 1033, 1042, 1068, 1074, 1092, 1100, 1115, 1123, 1153, 1153, 1162, 1166, 1186, 1189, 1194, 1203, 1228, 1243, 1251, 1260, 1272, 1296, 1305, 1308, 1311, 1317, 1330, 1343, 1345, 1362, 1367, 1380, 1384, 1396, 1404, 1413, 1427, 1464, 1489, 1493, 1495, 1502, 1510, 1514, 1515, 1531, 1552, 1611, 1634, 1747, 2286, 2292, 3018, 3027, 3031, 3035, 3036, 3039, 3043, 3058, 3062, 3072, 3079, 3084, 3086, 3087, 3110, 3126, 3133, 3179, 3194, 3211, 3217, 3552
Zero-point energy: 10.479 eV
Entropy at 298.15 K (vibrations below 60 cm^-1 counted as 60): 654.9 J/(mol K)
Rotational constants (GHz): 0.306, 0.178, 0.124